Enthalpies of isomers (computed, isolated molecules, 298.15 K)

C7H13N2OP (±2 kJ/mol):

isomer: ΔH relative to the lowest isomer listed (kJ/mol)
COCc1cc(P(C)C)n[nH]1: 84.2
C[P@@](CCCO)n1cccn1: 21.0
CN(CP(C)C)C(=O)CC#N: 0.0
CC(=O)C[C@@](N)(C#N)P(C)C: 5.6
C#C[C@@H](N)C(=O)NCP(C)C: 124.4
CP(C)COC(=N)CCC#N: 40.6

C11H10N2O2 (±1 kJ/mol):

N#Cc1ccc([C@@H]2N[C@H]2CC(=O)O)cc1: 6.9
N#Cc1ccc([C@@H]2N[C@@H]2CC(=O)O)cc1: 0.0

C4H8OS (±0.7 kJ/mol):

CS[C@@H]1O[C@@H]1C: 2.9
CS[C@@H]1O[C@H]1C: 0.0